Vibrations, calculated (gas phase, harmonic)

**Cc1cnc(N(O)/C=N/O)c2c1SC[C@@H]2C(N)=O, C10H12N4O3S**

Frequencies (harmonic, cm-1): 36, 51, 62, 69, 104, 127, 139, 141, 157, 180, 219, 238, 269, 312, 319, 336, 354, 374, 383, 399, 438, 464, 504, 520, 533, 544, 572, 597, 618, 662, 673, 698, 728, 745, 754, 785, 831, 890, 933, 954, 965, 977, 996, 1048, 1065, 1066, 1088, 1128, 1166, 1177, 1187, 1258, 1276, 1280, 1295, 1304, 1310, 1330, 1381, 1417, 1423, 1432, 1465, 1480, 1488, 1505, 1511, 1612, 1632, 1638, 1692, 1761, 3035, 3071, 3085, 3098, 3132, 3157, 3174, 3186, 3527, 3550, 3704, 3848
Zero-point energy: 142.4 kcal/mol
Entropy at 298.15 K (vibrations below 60 cm^-1 counted as 60): 555.8 J/(mol K)
Rotational constants (GHz): 0.466, 0.346, 0.277

**Cc1cnc(N(O)/C=N\O)c2c1SC[C@@H]2C(N)=O, C10H12N4O3S**

Frequencies (harmonic, cm-1): 36, 48, 56, 72, 93, 126, 139, 144, 156, 220, 254, 269, 281, 291, 320, 337, 361, 381, 408, 411, 436, 483, 493, 509, 535, 568, 587, 597, 632, 640, 674, 699, 727, 745, 779, 809, 854, 875, 892, 925, 936, 963, 990, 1022, 1050, 1065, 1079, 1124, 1157, 1180, 1197, 1255, 1281, 1284, 1296, 1297, 1307, 1321, 1373, 1381, 1413, 1422, 1467, 1470, 1488, 1497, 1508, 1611, 1624, 1644, 1700, 1758, 3033, 3080, 3096, 3109, 3129, 3156, 3167, 3245, 3533, 3680, 3702, 3852
Zero-point energy: 142.7 kcal/mol
Entropy at 298.15 K (vibrations below 60 cm^-1 counted as 60): 552.5 J/(mol K)
Rotational constants (GHz): 0.579, 0.313, 0.227

**O[C@@H](/C=C/c1ccc(F)cc1)C(F)(F)F, C10H8F4O**

Frequencies (harmonic, cm-1): 8, 44, 58, 66, 114, 181, 207, 224, 264, 299, 327, 379, 386, 420, 424, 458, 508, 517, 533, 588, 646, 662, 699, 734, 803, 821, 827, 858, 878, 891, 956, 976, 988, 1005, 1033, 1114, 1168, 1174, 1180, 1208, 1227, 1239, 1272, 1298, 1322, 1330, 1334, 1358, 1402, 1428, 1450, 1554, 1638, 1657, 1718, 3008, 3179, 3184, 3186, 3196, 3216, 3219, 3840
Zero-point energy: 102.8 kcal/mol
Entropy at 298.15 K (vibrations below 60 cm^-1 counted as 60): 487.8 J/(mol K)
Rotational constants (GHz): 1.785, 0.211, 0.199

**c1ccc(N[C@@H]2CC[C@@]34CCCC[C@@H]3CSC[C@@H]4NC2)cc1, C19H28N2S**

Frequencies (harmonic, cm-1): 22, 36, 44, 93, 96, 120, 132, 169, 180, 204, 228, 248, 266, 289, 305, 339, 345, 374, 385, 398, 412, 415, 439, 457, 483, 498, 516, 541, 560, 592, 608, 626, 641, 659, 678, 703, 747, 763, 776, 794, 810, 815, 831, 832, 845, 862, 883, 888, 893, 920, 929, 962, 968, 974, 979, 991, 1009, 1011, 1021, 1046, 1049, 1065, 1070, 1091, 1098, 1099, 1122, 1129, 1135, 1161, 1168, 1172, 1182, 1193, 1202, 1209, 1230, 1237, 1254, 1269, 1276, 1288, 1294, 1308, 1311, 1319, 1338, 1344, 1351, 1352, 1358, 1365, 1369, 1372, 1377, 1390, 1396, 1399, 1404, 1410, 1426, 1470, 1476, 1480, 1482, 1493, 1494, 1496, 1502, 1506, 1513, 1517, 1530, 1543, 1636, 1656, 2915, 2974, 2993, 3017, 3021, 3027, 3027, 3041, 3043, 3048, 3055, 3063, 3065, 3076, 3079, 3080, 3089, 3093, 3097, 3101, 3112, 3166, 3180, 3190, 3204, 3211, 3536, 3571
Zero-point energy: 280.3 kcal/mol
Entropy at 298.15 K (vibrations below 60 cm^-1 counted as 60): 583.3 J/(mol K)
Rotational constants (GHz): 0.652, 0.121, 0.114

**c1ccc(N[C@@H]2CC[C@@]34CCCC[C@H]3CSC[C@H]4NC2)cc1, C19H28N2S**

Frequencies (harmonic, cm-1): 22, 34, 43, 97, 105, 125, 160, 168, 190, 208, 224, 261, 269, 286, 315, 326, 345, 360, 373, 396, 411, 413, 432, 450, 480, 491, 499, 516, 555, 566, 571, 600, 627, 634, 668, 702, 756, 764, 776, 797, 807, 821, 830, 840, 861, 869, 878, 889, 900, 923, 928, 949, 964, 971, 974, 991, 1012, 1016, 1027, 1048, 1067, 1072, 1078, 1097, 1100, 1106, 1113, 1128, 1148, 1153, 1160, 1171, 1178, 1183, 1197, 1200, 1213, 1238, 1254, 1264, 1266, 1284, 1289, 1295, 1307, 1313, 1335, 1338, 1344, 1350, 1361, 1363, 1371, 1374, 1379, 1387, 1390, 1392, 1399, 1410, 1422, 1466, 1470, 1478, 1483, 1489, 1494, 1502, 1504, 1509, 1512, 1517, 1530, 1541, 1637, 1655, 2987, 2990, 3005, 3017, 3026, 3027, 3031, 3033, 3036, 3042, 3049, 3051, 3060, 3064, 3071, 3078, 3088, 3096, 3098, 3103, 3111, 3164, 3180, 3189, 3199, 3211, 3551, 3562
Zero-point energy: 280.1 kcal/mol
Entropy at 298.15 K (vibrations below 60 cm^-1 counted as 60): 581.9 J/(mol K)
Rotational constants (GHz): 0.549, 0.135, 0.119

**CC(C)CC[C@@H]([SiH3])Cl, C6H15ClSi**

Frequencies (harmonic, cm-1): 43, 60, 96, 148, 174, 190, 228, 243, 267, 301, 363, 377, 421, 513, 557, 634, 687, 781, 812, 859, 921, 931, 940, 957, 961, 967, 988, 1009, 1091, 1136, 1142, 1194, 1204, 1221, 1266, 1311, 1352, 1371, 1390, 1404, 1408, 1424, 1477, 1486, 1497, 1502, 1512, 1519, 2240, 2267, 2276, 3015, 3024, 3025, 3027, 3031, 3064, 3079, 3086, 3097, 3102, 3108, 3112
Zero-point energy: 122.8 kcal/mol
Entropy at 298.15 K (vibrations below 60 cm^-1 counted as 60): 437.4 J/(mol K)
Rotational constants (GHz): 2.169, 0.720, 0.606